**Bonds broken and formed, calculated (gas phase, 298.15 K, bond dissociation enthalpies in kcal/mol, machine-learned potential, ±0.5 kcal/mol)**

C=CCOC(=O)C=C + hydrogen sulfide (S) -> C=CCS + acrylic acid (C=CC(=O)O)
Broken: C-O in C=CCOC(=O)C=C 74.3, S-H in hydrogen sulfide (S) 90.9
Formed: C-S in C=CCS 60.4, O-H in acrylic acid (C=CC(=O)O) 109.8
ΔH = 165.2 - 170.2 = -5.0 kcal/mol

COC(=O)C=CC#N + methane (C) -> methyl acetate (COC(C)=O) + acrylonitrile (C=CC#N)
Broken: C-C in COC(=O)C=CC#N 106.5, C-H in methane (C) 104.7
Formed: C-C in methyl acetate (COC(C)=O) 94.5, C-H in acrylonitrile (C=CC#N) 113.4
ΔH = 211.2 - 207.9 = 3.3 kcal/mol

COC(=O)C=CC1CO1 + hydrogen bromide (Br) -> COC(=O)C=CBr + ethylene oxide (C1CO1)
Broken: C-C in COC(=O)C=CC1CO1 109.5, Br-H in hydrogen bromide (Br) 87.2
Formed: C-Br in COC(=O)C=CBr 81.0, C-H in ethylene oxide (C1CO1) 103.9
ΔH = 196.7 - 184.9 = 11.8 kcal/mol

COC(=O)C=CP(C)C + ammonia (N) -> CP(C)C=CC(N)=O + methanol (CO)
Broken: C-O in COC(=O)C=CP(C)C 99.0, N-H in ammonia (N) 107.2
Formed: C-N in CP(C)C=CC(N)=O 97.4, O-H in methanol (CO) 104.7
ΔH = 206.2 - 202.1 = 4.1 kcal/mol